Conformers, calculated (gas phase, atoms numbered as in the SMILES, hydrogens last, ±0.4 kJ/mol)

**CC/C=C/C=C/C=O**

{"conformer": "1", "shape": "C1-C2-C3-C4 -118°; C3-C4-C5-C6 -180°; C5-C6-C7-O8 -180°", "delta_e_kj_per_mol": 0.0}
{"conformer": "2", "shape": "C1-C2-C3-C4 0°; C3-C4-C5-C6 180°; C5-C6-C7-O8 180°", "delta_e_kj_per_mol": 0.1}
{"conformer": "3", "shape": "C1-C2-C3-C4 119°; C3-C4-C5-C6 180°; C5-C6-C7-O8 0°", "delta_e_kj_per_mol": 7.8}
{"conformer": "4", "shape": "C1-C2-C3-C4 0°; C3-C4-C5-C6 -180°; C5-C6-C7-O8 0°", "delta_e_kj_per_mol": 7.9}
{"conformer": "5", "shape": "C1-C2-C3-C4 120°; C3-C4-C5-C6 24°; C5-C6-C7-O8 179°", "delta_e_kj_per_mol": 12.8}

**CC/C=C/C=C\C=O**

{"conformer": "1", "shape": "C1-C2-C3-C4 0°; C3-C4-C5-C6 180°; C5-C6-C7-O8 180°", "delta_e_kj_per_mol": 0.0}
{"conformer": "2", "shape": "C1-C2-C3-C4 -118°; C3-C4-C5-C6 -180°; C5-C6-C7-O8 -180°", "delta_e_kj_per_mol": 0.1}
{"conformer": "3", "shape": "C1-C2-C3-C4 -119°; C3-C4-C5-C6 -43°; C5-C6-C7-O8 171°", "delta_e_kj_per_mol": 12.4}
{"conformer": "4", "shape": "C1-C2-C3-C4 117°; C3-C4-C5-C6 -43°; C5-C6-C7-O8 171°", "delta_e_kj_per_mol": 12.6}
{"conformer": "5", "shape": "C1-C2-C3-C4 1°; C3-C4-C5-C6 43°; C5-C6-C7-O8 -171°", "delta_e_kj_per_mol": 12.9}

**COC/C=C/C=C/C=O**

{"conformer": "1", "shape": "C1-O2-C3-C4 71°; O2-C3-C4-C5 -124°; C4-C5-C6-C7 -180°; C6-C7-C8-O9 -180°", "delta_e_kj_per_mol": 0.0}
{"conformer": "2", "shape": "C1-O2-C3-C4 178°; O2-C3-C4-C5 128°; C4-C5-C6-C7 180°; C6-C7-C8-O9 180°", "delta_e_kj_per_mol": 0.5}
{"conformer": "3", "shape": "C1-O2-C3-C4 -82°; O2-C3-C4-C5 -9°; C4-C5-C6-C7 -179°; C6-C7-C8-O9 180°", "delta_e_kj_per_mol": 0.8}
{"conformer": "4", "shape": "C1-O2-C3-C4 -79°; O2-C3-C4-C5 -123°; C4-C5-C6-C7 179°; C6-C7-C8-O9 179°", "delta_e_kj_per_mol": 6.1}
{"conformer": "5", "shape": "C1-O2-C3-C4 70°; O2-C3-C4-C5 -125°; C4-C5-C6-C7 180°; C6-C7-C8-O9 0°", "delta_e_kj_per_mol": 7.7}

**COC/C=C/C=C\C=O**

{"conformer": "1", "shape": "C1-O2-C3-C4 180°; O2-C3-C4-C5 0°; C4-C5-C6-C7 180°; C6-C7-C8-O9 -180°", "delta_e_kj_per_mol": 0.0}
{"conformer": "2", "shape": "C1-O2-C3-C4 71°; O2-C3-C4-C5 -124°; C4-C5-C6-C7 -180°; C6-C7-C8-O9 179°", "delta_e_kj_per_mol": 3.3}
{"conformer": "3", "shape": "C1-O2-C3-C4 -82°; O2-C3-C4-C5 -9°; C4-C5-C6-C7 -180°; C6-C7-C8-O9 -180°", "delta_e_kj_per_mol": 3.6}
{"conformer": "4", "shape": "C1-O2-C3-C4 178°; O2-C3-C4-C5 126°; C4-C5-C6-C7 180°; C6-C7-C8-O9 -179°", "delta_e_kj_per_mol": 3.8}
{"conformer": "5", "shape": "C1-O2-C3-C4 81°; O2-C3-C4-C5 6°; C4-C5-C6-C7 176°; C6-C7-C8-O9 -4°", "delta_e_kj_per_mol": 7.1}